Relaxed molecules, calculated positions (Å). Atoms in the order of the SMILES, hydrogens last

atom x y z
C1 -1.922 -0.915 -0.110
N2 -1.678 0.388 -0.714
C3 -0.732 1.104 -0.326
Br4 -0.526 2.837 -1.113
C5 0.304 0.834 0.752
O6 0.867 -0.478 0.644
C7 1.915 -0.577 -0.192
F8 2.271 -1.845 -0.248
F9 2.962 0.140 0.223
F10 1.625 -0.157 -1.425
H11 -2.996 -1.073 -0.092
H12 -1.517 -1.025 0.895
H13 -1.478 -1.680 -0.746
H14 -0.181 0.859 1.725
H15 1.087 1.587 0.729

SMILES: C/N=C(/Br)COC(F)(F)F

atom x y z
O1 1.591 0.229 -5.373
C2 1.965 -0.285 -4.100
C3 0.770 -0.578 -3.254
C4 0.523 -0.101 -2.021
C5 1.360 0.834 -1.289
C6 1.212 1.182 0.004
C7 0.264 0.620 0.975
C8 -0.036 -0.747 1.027
C9 -0.925 -1.241 1.969
C10 -1.525 -0.375 2.878
C11 -2.506 -0.928 3.867
F12 -2.792 -0.060 4.840
F13 -2.045 -2.043 4.450
F14 -3.667 -1.257 3.280
C15 -1.226 0.981 2.855
C16 -0.329 1.469 1.914
H17 1.036 0.998 -5.225
H18 2.505 -1.207 -4.312
H19 2.660 0.390 -3.597
H20 0.038 -1.235 -3.711
H21 -0.394 -0.414 -1.538
H22 2.140 1.341 -1.843
H23 1.845 1.976 0.383
H24 0.455 -1.427 0.346
H25 -1.143 -2.299 2.007
H26 -1.683 1.648 3.570
H27 -0.089 2.524 1.900

SMILES: OC/C=C\C=C/c1ccc(C(F)(F)F)cc1